Calculated reaction energies (gas phase, 298.15 K, machine-learned potential, ±0.03 eV)

reaction: type; ΔH (eV); ΔG (eV)
- CC1CCN(C)C1 + ClCl ⇌ CN1CCC(CCl)C1 + Cl: chlorination of a saturated carbon; -1.291; -1.268
- CC1CCN(C2CC2)C1 + ClCl ⇌ CC1CCN(C2CC2)C1Cl + Cl: chlorination of a saturated carbon; -1.611; -1.603
- CC1CCN(C=O)C1 + ClCl ⇌ CC1CN(C=O)CC1Cl + Cl: chlorination of a saturated carbon; -1.302; -1.275
- CC1CCN(N(C)C)C1 + ClCl ⇌ CC1CCN(N(C)CCl)C1 + Cl: chlorination of a saturated carbon; -1.498; -1.469
- CC1CCN(N)C1 + ClCl ⇌ CC1CC(Cl)N(N)C1 + Cl: chlorination of a saturated carbon; -1.614; -1.578
- CC1CCN(O)C1 + ClCl ⇌ CC1(Cl)CCN(O)C1 + Cl: chlorination of a saturated carbon; -1.425; -1.374